Conformers (calculated, gas phase, atoms numbered as in the SMILES, hydrogens last, ±0.1 kcal/mol)

N#Cc1cccc(/C=C/C[N+](=O)[O-])c1:

| conformer | shape | relative energy (kcal/mol) |
| --- | --- | --- |
| 1 | C6-C7-C8-C9 -14°; C8-C9-C10-N11 -119°; C9-C10-N11-O12 -57° | 0.00 |
| 2 | C6-C7-C8-C9 4°; C8-C9-C10-N11 -119°; C9-C10-N11-O12 -55° | 0.04 |
| 3 | C6-C7-C8-C9 -165°; C8-C9-C10-N11 -118°; C9-C10-N11-O12 -62° | 0.15 |
| 4 | C6-C7-C8-C9 -171°; C8-C9-C10-N11 118°; C9-C10-N11-O12 -124° | 0.18 |
| 5 | C6-C7-C8-C9 -162°; C8-C9-C10-N11 2°; C9-C10-N11-O12 91° | 1.08 |

N#Cc1cccc(/C=C\C[N+](=O)[O-])c1:

| conformer | shape | relative energy (kcal/mol) |
| --- | --- | --- |
| 1 | C6-C7-C8-C9 -44°; C8-C9-C10-N11 112°; C9-C10-N11-O12 84° | 0.00 |
| 2 | C6-C7-C8-C9 -138°; C8-C9-C10-N11 -112°; C9-C10-N11-O12 -88° | 0.48 |
| 3 | C6-C7-C8-C9 -139°; C8-C9-C10-N11 135°; C9-C10-N11-O12 -122° | 1.11 |
| 4 | C6-C7-C8-C9 -42°; C8-C9-C10-N11 -135°; C9-C10-N11-O12 119° | 1.30 |
| 5 | C6-C7-C8-C9 -118°; C8-C9-C10-N11 56°; C9-C10-N11-O12 -143° | 3.32 |

NC(=O)C/C=C/c1cccc(-c2ccccc2)c1:

| conformer | shape | relative energy (kcal/mol) |
| --- | --- | --- |
| 1 | H19-N1-C2-O3 178°; N1-C2-C4-C5 29°; C2-C4-C5-C6 -110°; C5-C6-C7-C8 -167°; C10-C11-C12-C13 -140° | 0.00 |
| 2 | H19-N1-C2-O3 178°; N1-C2-C4-C5 29°; C2-C4-C5-C6 -109°; C5-C6-C7-C8 15°; C10-C11-C12-C13 142° | 0.03 |
| 3 | H19-N1-C2-O3 -4°; N1-C2-C4-C5 28°; C2-C4-C5-C6 -111°; C5-C6-C7-C8 -12°; C10-C11-C12-C13 -141° | 0.04 |
| 4 | H19-N1-C2-O3 -178°; N1-C2-C4-C5 -29°; C2-C4-C5-C6 109°; C5-C6-C7-C8 -16°; C10-C11-C12-C13 141° | 0.07 |
| 5 | H19-N1-C2-O3 172°; N1-C2-C4-C5 131°; C2-C4-C5-C6 -130°; C5-C6-C7-C8 161°; C10-C11-C12-C13 38° | 0.99 |

NC(=O)C/C=C\c1cccc(C(=O)O)c1:

| conformer | shape | relative energy (kcal/mol) |
| --- | --- | --- |
| 1 | H16-N1-C2-O3 3°; N1-C2-C4-C5 120°; C2-C4-C5-C6 -113°; C5-C6-C7-C8 -139°; C10-C11-C12-O13 167° | 0.00 |
| 2 | H16-N1-C2-O3 -1°; N1-C2-C4-C5 22°; C2-C4-C5-C6 -107°; C5-C6-C7-C8 -139°; C10-C11-C12-O13 -176° | 1.87 |
| 3 | H16-N1-C2-O3 168°; N1-C2-C4-C5 84°; C2-C4-C5-C6 -113°; C5-C6-C7-C8 -52°; C10-C11-C12-O13 179° | 2.70 |
| 4 | H16-N1-C2-O3 168°; N1-C2-C4-C5 79°; C2-C4-C5-C6 -102°; C5-C6-C7-C8 -60°; C10-C11-C12-O13 177° | 2.72 |
| 5 | H16-N1-C2-O3 169°; N1-C2-C4-C5 81°; C2-C4-C5-C6 -99°; C5-C6-C7-C8 -61°; C10-C11-C12-O13 -3° | 2.85 |